**Geometry, computed (gas phase, Å, at the energy minimum)**

C#C/C=C/[C@H]1CCC[C@@](NN)(C(N)=O)N1, C10H16N4O:

31
C#C/C=C/[C@H]1CCC[C@@](NN)(C(N)=O)N1
H 1.17 -2.88 0.46
H 2.42 -0.56 1.31
N 0.33 0.14 -0.48
C -0.58 0.52 0.61
H -2.62 0.18 1.16
N 2.45 -1.47 0.87
C 0.53 -1.29 -0.61
H 0.04 2.25 2.62
H -0.66 -3.05 -0.90
H -2.35 0.32 -0.57
C 1.41 -1.57 -1.85
C -1.95 -0.10 0.35
C -0.31 2.74 1.72
H 1.23 0.59 -0.33
C -0.39 4.17 1.76
C -1.83 -1.61 0.23
N 1.36 -0.64 -2.82
C -0.82 -1.98 -0.85
H 0.78 0.17 -2.69
H -1.00 2.51 -0.25
H -0.21 0.16 1.57
C -0.65 2.02 0.65
H -1.51 -2.03 1.19
C -0.44 5.37 1.82
N 1.12 -1.88 0.59
H -2.80 -2.05 -0.01
H 1.84 -0.80 -3.68
O 2.07 -2.59 -1.93
H -0.48 6.43 1.87
H 3.02 -1.42 0.03
H -1.19 -1.66 -1.83

Rotational constants (GHz): 1.019, 0.320, 0.298

CC(=O)NNC(=S)NCCl, C4H8ClN3OS:

18
CC(=O)NNC(=S)NCCl
H -0.44 -0.83 -0.15
H 1.79 -3.65 -0.10
H -1.26 3.39 -0.37
H -2.49 2.81 0.77
C -2.04 2.65 -0.21
Cl -0.25 -3.15 0.99
H 2.74 -1.81 0.94
C 1.17 -2.76 -0.09
H 0.74 -2.57 -1.07
C -1.53 1.24 -0.27
O -2.24 0.25 -0.29
N 1.93 -1.66 0.36
H 0.48 1.82 -0.01
C 1.54 -0.35 0.29
H -2.82 2.77 -0.96
S 2.52 0.89 0.78
N -0.17 1.12 -0.36
N 0.32 -0.17 -0.26

Rotational constants (GHz): 1.093, 0.678, 0.441

CN(C)c1ccccc1Cc1ncn(/C=N/c2cccnc2)n1, C17H18N6:

41
CN(C)c1ccccc1Cc1ncn(/C=N/c2cccnc2)n1
C 4.45 -2.14 -1.64
H -4.48 2.96 3.28
N 1.62 -0.15 -0.69
C 6.63 -2.77 -2.37
N -3.07 2.66 1.71
C 1.68 0.29 0.59
H -5.46 -1.27 1.68
H -1.65 3.77 2.76
H -5.06 3.28 1.63
C -2.79 -0.48 -0.24
H 6.23 -1.12 -1.04
N 0.62 1.00 0.87
H -2.17 -0.89 -1.03
H -4.02 -2.24 -0.10
H -1.06 2.21 2.17
C -2.53 0.81 0.22
N 4.73 -4.04 -3.10
C -1.92 2.73 2.60
H 2.51 0.07 1.23
C -4.64 -0.70 1.27
H 7.70 -2.63 -2.39
H -3.94 4.40 2.42
H 2.19 -1.13 -2.43
H -1.42 2.62 -0.05
C 6.04 -3.80 -3.10
N 3.61 -1.30 -0.88
C -0.10 0.97 -0.30
C -1.44 1.61 -0.45
H -5.02 0.99 2.52
C -3.33 1.35 1.24
C 5.82 -1.93 -1.62
C -3.83 -1.24 0.28
C -4.39 0.58 1.74
H 2.90 -3.45 -2.36
C 3.96 -3.22 -2.38
H -1.65 1.68 -1.52
N 0.47 0.29 -1.27
C 2.52 -0.92 -1.41
C -4.20 3.35 2.29
H -2.14 2.28 3.58
H 6.64 -4.47 -3.70

Rotational constants (GHz): 0.778, 0.088, 0.082

C=C[C@H](CCl)C[C@@H](C#N)C=C, C9H12ClN:

23
C=C[C@H](CCl)C[C@@H](C#N)C=C
Cl 2.16 0.47 -2.11
H 0.07 2.91 1.12
C -1.99 0.59 -0.33
H -0.09 -0.13 -2.37
H -2.91 2.20 1.37
H -0.43 -1.58 -0.47
C -0.86 2.37 0.93
C 1.60 -1.88 0.07
C -1.98 2.72 1.55
H 2.21 -3.70 0.92
H 0.41 -3.56 0.53
H 0.99 -1.52 -2.51
H -1.99 3.54 2.25
H -0.35 1.66 -1.01
H 0.02 -0.13 1.43
C 0.32 0.22 0.44
C -0.71 1.24 -0.06
C 0.51 -1.00 -0.47
H 1.27 0.74 0.55
H 2.59 -1.45 0.09
N -2.99 0.04 -0.54
C 0.76 -0.63 -1.92
C 1.40 -3.11 0.53

Rotational constants (GHz): 1.183, 0.580, 0.496